## Enthalpies of isomers, calculated (gas phase, 298.15 K, ±1.5 kJ/mol)

### C7H4

isomer	relative enthalpy (kJ/mol)
C#CC#CCC#C	0
C#CC=C=CC#C	2

### C16H25F3N2O

isomer	relative enthalpy (kJ/mol)
O[C@@H]1CCCCN[C@@H]1C#C[C@H]1CCCCCN(C(F)(F)F)C1	0
O[C@@H]1CCCCN[C@H]1C#C[C@@H]1CCCCCN(C(F)(F)F)C1	8
O[C@@H]1CCCCN[C@H]1C#C[C@H]1CCCCCN(C(F)(F)F)C1	8
O[C@@H]1CCCCN[C@@H]1C#C[C@@H]1CCCCCN(C(F)(F)F)C1	20

### C7H11NO

isomer	relative enthalpy (kJ/mol)
CCCC#CCC(N)=O	0
C=CC/C=C/C(=O)CN	39
C#CCCC(=O)CCN	87

### C6H11NO

isomer	relative enthalpy (kJ/mol)
C=C(C)/C(CO)=N\C	0
C=C/C(COC)=N\C	61